**Geometry and vibrations of N#CCCC=C=CF, C6H6FN (computed, gas phase, Å, at the energy minimum)**

Harmonic vibrations (cm^-1): 35, 72, 123, 191, 204, 254, 366, 392, 510, 571, 619, 784, 809, 855, 888, 996, 1022, 1050, 1105, 1194, 1206, 1249, 1326, 1356, 1371, 1465, 1482, 1491, 2041, 2298, 3055, 3070, 3116, 3122, 3142, 3225
Zero-point energy: 275 kJ/mol
Entropy at 298.15 K (vibrations below 60 cm^-1 counted as 60): 383.5 J/(mol K)
Rotational constants (GHz): 5.365, 0.755, 0.736

14
N#CCCC=C=CF
N 0.0488 2.4137 -2.4980
C -0.5658 1.6612 -1.8716
C -1.2981 0.6766 -1.0747
C -0.4199 -0.5318 -0.7240
C 0.7858 -0.1344 0.0796
C 1.0138 -0.5559 1.2969
C 1.2563 -1.0232 2.4900
F 0.8063 -0.4052 3.6009
H -2.1709 0.3566 -1.6419
H -1.6506 1.1631 -0.1660
H -1.0175 -1.2472 -0.1631
H -0.0964 -1.0126 -1.6482
H 1.4851 0.5543 -0.3846
H 1.8230 -1.9153 2.7047